Computed vibrations (gas phase, harmonic):

**CN(/C=C/[N+](=O)[O-])CCC(=O)O, C6H10N2O4**

Frequencies (harmonic, cm-1): 38, 48, 64, 97, 116, 148, 155, 198, 210, 304, 326, 372, 412, 486, 516, 538, 590, 629, 667, 723, 756, 781, 812, 848, 974, 1000, 1006, 1043, 1066, 1134, 1159, 1174, 1205, 1237, 1283, 1305, 1328, 1362, 1375, 1408, 1436, 1454, 1464, 1467, 1492, 1501, 1536, 1563, 1692, 1813, 3029, 3038, 3062, 3111, 3117, 3127, 3159, 3203, 3276, 3769
Zero-point energy: 108.9 kcal/mol
Entropy at 298.15 K (vibrations below 60 cm^-1 counted as 60): 468.9 J/(mol K)
Rotational constants (GHz): 1.580, 0.449, 0.391

**CN(/C=C\[N+](=O)[O-])COc1ccccc1, C10H12N2O3**

Frequencies (harmonic, cm-1): 20, 45, 50, 73, 80, 140, 155, 222, 265, 278, 310, 377, 393, 420, 447, 468, 507, 551, 610, 627, 654, 706, 709, 768, 785, 799, 823, 848, 870, 928, 945, 983, 986, 1005, 1016, 1034, 1043, 1085, 1094, 1102, 1152, 1172, 1183, 1228, 1231, 1290, 1312, 1320, 1347, 1368, 1419, 1433, 1462, 1476, 1486, 1494, 1502, 1508, 1530, 1557, 1638, 1644, 1695, 3044, 3052, 3130, 3133, 3148, 3156, 3184, 3191, 3199, 3208, 3214, 3268
Zero-point energy: 135.2 kcal/mol
Entropy at 298.15 K (vibrations below 60 cm^-1 counted as 60): 491.0 J/(mol K)
Rotational constants (GHz): 0.948, 0.440, 0.348